Proton affinities (calculated, gas phase, 298.15 K, from a machine-learned potential, ±0.4 kcal/mol)

CC(=N)Cc1ccccc1:

| ion formed | atom | proton affinity (kcal/mol) |
| --- | --- | --- |
| CC(=[NH2+])Cc1ccccc1 | N | 230.1 |

CC(=N)Cl:

| ion formed | atom | proton affinity (kcal/mol) |
| --- | --- | --- |
| CC(=[NH2+])Cl | N | 208.1 |

CC(=N)N(C)C:

| ion formed | atom | proton affinity (kcal/mol) |
| --- | --- | --- |
| CC(=[NH2+])N(C)C | N | 241.9 |